## Effects of one substituent, computed (gas phase, 298.15 K, ±0.6 kcal/mol)

### Bond dissociation enthalpy

| substituent | molecule | product | bond dissociation enthalpy (kcal/mol) |
| --- | --- | --- | --- |
| 4-aminophenyl | CC(C)C(O)(O)Cc1ccc(N)cc1 | CC(C)[C](O)O + [CH2]c1ccc(N)cc1 | 76.4 |
| 4-(trifluoromethyl)phenyl | CC(C)C(O)(O)Cc1ccc(C(F)(F)F)cc1 | CC(C)[C](O)O + [CH2]c1ccc(C(F)(F)F)cc1 | 77.1 |
| phenyl | CC(C)C(O)(O)Cc1ccccc1 | CC(C)[C](O)O + [CH2]c1ccccc1 | 77.1 |
| propynyl | CC#CCC(O)(O)C(C)C | [CH2]C#CC + CC(C)[C](O)O | 77.4 |
| formyl | CC(C)C(O)(O)CC=O | CC(C)[C](O)O + [CH2]C=O | 82.0 |
| H | CC(C)C(C)(O)O | CC(C)[C](O)O + [CH3] | 88.5 |
| aminomethyl | CC(C)C(O)(O)CCN | CC(C)[C](O)O + [CH2]CN | 91.8 |

| substituent | molecule | product | bond dissociation enthalpy (kcal/mol) |
| --- | --- | --- | --- |
| acetyl | COC(NC(=O)c1ccccc1)C(C)=O | COC(NC(=O)c1c[c]ccc1)C(C)=O + [H] | 112.7 |
| aminomethyl | COC(CN)NC(=O)c1ccccc1 | COC(CN)NC(=O)c1c[c]ccc1 + [H] | 112.7 |
| dimethylamino | COC(NC(=O)c1ccccc1)N(C)C | COC(NC(=O)c1c[c]ccc1)N(C)C + [H] | 112.8 |
| isopropyl | COC(NC(=O)c1ccccc1)C(C)C | COC(NC(=O)c1c[c]ccc1)C(C)C + [H] | 112.8 |
| cyclopropyl | COC(NC(=O)c1ccccc1)C1CC1 | COC(NC(=O)c1c[c]ccc1)C1CC1 + [H] | 112.8 |
| ethyl | CCC(NC(=O)c1ccccc1)OC | CCC(NC(=O)c1c[c]ccc1)OC + [H] | 112.8 |
| amino | COC(N)NC(=O)c1ccccc1 | COC(N)NC(=O)c1c[c]ccc1 + [H] | 112.8 |
| methyl | COC(C)NC(=O)c1ccccc1 | COC(C)NC(=O)c1c[c]ccc1 + [H] | 112.8 |
| phenyl | COC(NC(=O)c1ccccc1)c1ccccc1 | COC(NC(=O)c1c[c]ccc1)c1ccccc1 + [H] | 112.8 |
| hydroxymethyl | COC(CO)NC(=O)c1ccccc1 | COC(CO)NC(=O)c1c[c]ccc1 + [H] | 112.8 |
| methoxy | COC(NC(=O)c1ccccc1)OC | COC(NC(=O)c1c[c]ccc1)OC + [H] | 112.8 |
| carbamoyl | COC(NC(=O)c1ccccc1)C(N)=O | COC(NC(=O)c1c[c]ccc1)C(N)=O + [H] | 112.8 |
| vinyl | C=CC(NC(=O)c1ccccc1)OC | C=CC(NC(=O)c1c[c]ccc1)OC + [H] | 112.8 |
| tert-butyl | COC(NC(=O)c1ccccc1)C(C)(C)C | COC(NC(=O)c1c[c]ccc1)C(C)(C)C + [H] | 112.9 |
| H | COCNC(=O)c1ccccc1 | COCNC(=O)c1c[c]ccc1 + [H] | 112.9 |
| methylthio | COC(NC(=O)c1ccccc1)SC | COC(NC(=O)c1c[c]ccc1)SC + [H] | 112.9 |
| acetoxy | COC(NC(=O)c1ccccc1)OC(C)=O | COC(NC(=O)c1c[c]ccc1)OC(C)=O + [H] | 112.9 |
| acetamido | COC(NC(C)=O)NC(=O)c1ccccc1 | COC(NC(C)=O)NC(=O)c1c[c]ccc1 + [H] | 112.9 |
| mercapto | COC(S)NC(=O)c1ccccc1 | COC(S)NC(=O)c1c[c]ccc1 + [H] | 112.9 |
| ethynyl | C#CC(NC(=O)c1ccccc1)OC | C#CC(NC(=O)c1c[c]ccc1)OC + [H] | 112.9 |
| carboxy | COC(NC(=O)c1ccccc1)C(=O)O | COC(NC(=O)c1c[c]ccc1)C(=O)O + [H] | 113.0 |
| hydroxy | COC(O)NC(=O)c1ccccc1 | COC(O)NC(=O)c1c[c]ccc1 + [H] | 113.0 |
| methoxycarbonyl | COC(=O)C(NC(=O)c1ccccc1)OC | COC(=O)C(NC(=O)c1c[c]ccc1)OC + [H] | 113.0 |
| bromo | COC(Br)NC(=O)c1ccccc1 | COC(Br)NC(=O)c1c[c]ccc1 + [H] | 113.0 |
| fluoro | COC(F)NC(=O)c1ccccc1 | COC(F)NC(=O)c1c[c]ccc1 + [H] | 113.0 |
| formyl | COC(C=O)NC(=O)c1ccccc1 | COC(C=O)NC(=O)c1c[c]ccc1 + [H] | 113.0 |
| chloro | COC(Cl)NC(=O)c1ccccc1 | COC(Cl)NC(=O)c1c[c]ccc1 + [H] | 113.0 |
| methylsulfonyl | COC(NC(=O)c1ccccc1)S(C)(=O)=O | COC(NC(=O)c1c[c]ccc1)S(C)(=O)=O + [H] | 113.0 |
| cyano | COC(C#N)NC(=O)c1ccccc1 | COC(C#N)NC(=O)c1c[c]ccc1 + [H] | 113.1 |
| nitro | COC(NC(=O)c1ccccc1)[N+](=O)[O-] | COC(NC(=O)c1c[c]ccc1)[N+](=O)[O-] + [H] | 113.1 |
| trifluoromethyl | COC(NC(=O)c1ccccc1)C(F)(F)F | COC(NC(=O)c1c[c]ccc1)C(F)(F)F + [H] | 113.2 |

### Hydration of the carbonyl group with O

| substituent | molecule | product | reaction enthalpy (kcal/mol) |
| --- | --- | --- | --- |
| cyano | N#Cc1cccc(C(=O)CF)c1 | N#Cc1cccc(C(O)(O)CF)c1 | -8.1 |
| nitro | O=C(CF)c1cccc([N+](=O)[O-])c1 | O=[N+]([O-])c1cccc(C(O)(O)CF)c1 | -8.1 |
| trifluoromethyl | O=C(CF)c1cccc(C(F)(F)F)c1 | OC(O)(CF)c1cccc(C(F)(F)F)c1 | -8.0 |
| fluoro | O=C(CF)c1cccc(F)c1 | OC(O)(CF)c1cccc(F)c1 | -7.9 |
| bromo | O=C(CF)c1cccc(Br)c1 | OC(O)(CF)c1cccc(Br)c1 | -7.9 |
| chloro | O=C(CF)c1cccc(Cl)c1 | OC(O)(CF)c1cccc(Cl)c1 | -7.8 |
| ethynyl | C#Cc1cccc(C(=O)CF)c1 | C#Cc1cccc(C(O)(O)CF)c1 | -7.7 |
| carboxy | O=C(O)c1cccc(C(=O)CF)c1 | O=C(O)c1cccc(C(O)(O)CF)c1 | -7.6 |
| mercapto | O=C(CF)c1cccc(S)c1 | OC(O)(CF)c1cccc(S)c1 | -7.6 |
| carbamoyl | NC(=O)c1cccc(C(=O)CF)c1 | NC(=O)c1cccc(C(O)(O)CF)c1 | -7.6 |
| methoxycarbonyl | COC(=O)c1cccc(C(=O)CF)c1 | COC(=O)c1cccc(C(O)(O)CF)c1 | -7.6 |
| methylsulfonyl | CS(=O)(=O)c1cccc(C(=O)CF)c1 | CS(=O)(=O)c1cccc(C(O)(O)CF)c1 | -7.6 |
| acetoxy | CC(=O)Oc1cccc(C(=O)CF)c1 | CC(=O)Oc1cccc(C(O)(O)CF)c1 | -7.6 |
| vinyl | C=Cc1cccc(C(=O)CF)c1 | C=Cc1cccc(C(O)(O)CF)c1 | -7.5 |
| hydroxy | O=C(CF)c1cccc(O)c1 | Oc1cccc(C(O)(O)CF)c1 | -7.4 |
| acetamido | CC(=O)Nc1cccc(C(=O)CF)c1 | CC(=O)Nc1cccc(C(O)(O)CF)c1 | -7.4 |
| H | O=C(CF)c1ccccc1 | OC(O)(CF)c1ccccc1 | -7.4 |
| amino | Nc1cccc(C(=O)CF)c1 | Nc1cccc(C(O)(O)CF)c1 | -7.4 |
| methylthio | CSc1cccc(C(=O)CF)c1 | CSc1cccc(C(O)(O)CF)c1 | -7.3 |
| benzyl | O=C(CF)c1cccc(Cc2ccccc2)c1 | OC(O)(CF)c1cccc(Cc2ccccc2)c1 | -7.3 |
| isopropyl | CC(C)c1cccc(C(=O)CF)c1 | CC(C)c1cccc(C(O)(O)CF)c1 | -7.3 |
| methyl | Cc1cccc(C(=O)CF)c1 | Cc1cccc(C(O)(O)CF)c1 | -7.3 |
| phenyl | O=C(CF)c1cccc(-c2ccccc2)c1 | OC(O)(CF)c1cccc(-c2ccccc2)c1 | -7.3 |
| ethyl | CCc1cccc(C(=O)CF)c1 | CCc1cccc(C(O)(O)CF)c1 | -7.2 |
| hydroxymethyl | O=C(CF)c1cccc(CO)c1 | OCc1cccc(C(O)(O)CF)c1 | -7.2 |
| tert-butyl | CC(C)(C)c1cccc(C(=O)CF)c1 | CC(C)(C)c1cccc(C(O)(O)CF)c1 | -7.2 |
| methoxy | COc1cccc(C(=O)CF)c1 | COc1cccc(C(O)(O)CF)c1 | -7.2 |
| cyclopropyl | O=C(CF)c1cccc(C2CC2)c1 | OC(O)(CF)c1cccc(C2CC2)c1 | -7.1 |
| aminomethyl | NCc1cccc(C(=O)CF)c1 | NCc1cccc(C(O)(O)CF)c1 | -7.0 |
| dimethylamino | CN(C)c1cccc(C(=O)CF)c1 | CN(C)c1cccc(C(O)(O)CF)c1 | -7.0 |